## Bond lengths and angles (calculated, gas phase, atoms numbered as in the SMILES, hydrogens last)

### OCNc1cccc(Cl)c1

bond: length (Å)
- O1-C2: 1.415
- C2-N3: 1.433
- N3-C4: 1.394
- C4:C5: 1.400
- C5:C6: 1.384
- C6:C7: 1.393
- C7:C8: 1.384
- C8-Cl9: 1.733
- C8:C10: 1.390
- C10:C4: 1.398

angle: value (degrees)
- O1-C2-N3: 114.8
- C2-N3-C4: 120.2
- N3-C4-C5: 119.3
- N3-C4-C10: 121.9
- C5-C4-C10: 118.8
- C4-C5-C6: 120.6
- C5-C6-C7: 121.1
- C6-C7-C8: 117.8
- C7-C8-Cl9: 119.3
- C7-C8-C10: 122.4
- Cl9-C8-C10: 118.3
- C8-C10-C4: 119.4

### OCc1cccc(NCc2ccccc2)c1

bond: length (Å)
- O1-C2: 1.422
- C2-C3: 1.505
- C3:C4: 1.394
- C4:C5: 1.390
- C5:C6: 1.390
- C6:C7: 1.400
- C7-N8: 1.391
- N8-C9: 1.446
- C9-C10: 1.514
- C10:C11: 1.394
- C11:C12: 1.390
- C12:C13: 1.391
- C13:C14: 1.390
- C14:C15: 1.392
- C7:C16: 1.398
- C16:C3: 1.390
- C15:C10: 1.391

angle: value (degrees)
- O1-C2-C3: 112.9
- C2-C3-C4: 120.8
- C2-C3-C16: 119.6
- C4-C3-C16: 119.7
- C3-C4-C5: 119.5
- C4-C5-C6: 121.0
- C5-C6-C7: 119.8
- C6-C7-N8: 121.8
- C6-C7-C16: 118.9
- N8-C7-C16: 119.3
- C7-N8-C9: 120.3
- N8-C9-C10: 114.0
- C9-C10-C11: 119.4
- C9-C10-C15: 121.5